Reaction thermochemistry (calculated, gas phase, 298.15 K, from a machine-learned potential, ±3 kJ/mol):

reaction: type | heat of reaction (kJ/mol)
O=C(CCF)OC(=O)C[N+](=O)[O-] + 3 [H][H] (hydrogen) → NCC(=O)OC(=O)CCF + 2 O (water): reduction of the nitro group with hydrogen | -462
O=C(CCF)OC(=O)C[N+](=O)[O-] + O (water) → O=C(O)CCF + O=C(O)C[N+](=O)[O-]: hydrolysis of the C(=O)-O bond | -46
O=C(CCF)OC(=O)C[N+](=O)[O-] + ClCl (chlorine) → O=C(CCF)OC(=O)C(Cl)[N+](=O)[O-] + Cl (hydrogen chloride): chlorination of a saturated carbon | -86
O=C(CCF)OC(=O)C[N+](=O)[O-] + C (methane) → CC(=O)OC(=O)CCF + C[N+](=O)[O-] (nitromethane): exchange of groups with methane | -15
O=C(CCF)OC(=O)C[N+](=O)[O-] + C (methane) → CC(=O)OC(=O)C[N+](=O)[O-] + CCF: exchange of groups with methane | 2
O=C(CCF)OC(=O)C[N+](=O)[O-] + ClCl (chlorine) → O=C(C[N+](=O)[O-])OC(=O)C(Cl)CF + Cl (hydrogen chloride): chlorination of a saturated carbon | -96
O=C(CCO)OC(=O)CCO + C (methane) → CCC(=O)OC(=O)CCO + CO (methanol): exchange of groups with methane | 27
O=C(CCO)OC(=O)CCO + ClCl (chlorine) → O=C(CCO)OC(=O)CC(O)Cl + Cl (hydrogen chloride): chlorination of a saturated carbon | -134
O=C(CCO)OC(=O)CCO → O=CCC(=O)OC(=O)CCO + [H][H] (hydrogen): loss of hydrogen from the alcohol | 85
O=C(CCO)OC(=O)CCO + C (methane) → CC(=O)OC(=O)CCO + CCO (ethanol): exchange of groups with methane | 17
O=C(CCO)OC(=O)CCO + O (water) → 2 O=C(O)CCO: hydrolysis of the C(=O)-O bond | -47
O=C(CCO)OC(=O)CCO → C=CC(=O)OC(=O)CCO + O (water): loss of water | 51
O=C(CCO)OC(=O)CCO + ClCl (chlorine) → O=C(CCO)OC(=O)C(Cl)CO + Cl (hydrogen chloride): chlorination of a saturated carbon | -98
O=C(CCO)OC(=O)Cc1ccccc1 + ClCl (chlorine) → O=C(CCO)OC(=O)Cc1ccc(Cl)cc1 + Cl (hydrogen chloride): chlorination of the aromatic ring | -124
O=C(CCO)OC(=O)Cc1ccccc1 + O[N+](=O)[O-] (nitric acid) → O=C(CCO)OC(=O)Cc1ccccc1[N+](=O)[O-] + O (water): nitration of the aromatic ring with nitric acid | -117
O=C(CCO)OC(=O)Cc1ccccc1 + C (methane) → CCc1ccccc1 (ethylbenzene) + O=COC(=O)CCO: exchange of groups with methane | 40
O=C(CCO)OC(=O)Cc1ccccc1 + ClCl (chlorine) → O=C(Cc1ccccc1)OC(=O)C(Cl)CO + Cl (hydrogen chloride): chlorination of a saturated carbon | -105
O=C(CCO)OC(=O)Cc1ccccc1 + ClCl (chlorine) → O=C(Cc1ccccc1)OC(=O)CC(O)Cl + Cl (hydrogen chloride): chlorination of a saturated carbon | -139
O=C(CCO)OC(=O)Cc1ccccc1 + O (water) → O=C(O)CCO + O=C(O)Cc1ccccc1 (carboxymethylbenzene): hydrolysis of the C(=O)-O bond | -40
O=C(CCO)OC(=O)Cc1ccccc1 + C (methane) → CC(=O)OC(=O)Cc1ccccc1 + CCO (ethanol): exchange of groups with methane | 15
O=C(CCO)OC(=O)Cc1ccccc1 → O=CCC(=O)OC(=O)Cc1ccccc1 + [H][H] (hydrogen): loss of hydrogen from the alcohol | 87
O=C(CCl)OC(=O)CCCl + C (methane) → CC(=O)OC(=O)CCCl + CCl (chloromethane): exchange of groups with methane | -4
O=C(CCl)OC(=O)CCCl + ClCl (chlorine) → O=C(CCCl)OC(=O)C(Cl)Cl + Cl (hydrogen chloride): chlorination of a saturated carbon | -93
O=C(CCl)OC(=O)CCCl + ClCl (chlorine) → O=C(CCl)OC(=O)C(Cl)CCl + Cl (hydrogen chloride): chlorination of a saturated carbon | -97
O=C(CCl)OC(=O)CCCl + O (water) → O=C(CO)OC(=O)CCCl + Cl (hydrogen chloride): exchange of chlorine for hydroxyl | 11
O=C(CCl)OC(=O)CCCl + C (methane) → CC(=O)OC(=O)CCl + CCCl (chloroethane): exchange of groups with methane | 4
O=C(CCl)OC(=O)CCCl → C=CC(=O)OC(=O)CCl + Cl (hydrogen chloride): loss of hydrogen chloride | 58
O=C(CCl)OC(=O)CCCl + O (water) → O=C(O)CCCl + O=C(O)CCl: hydrolysis of the C(=O)-O bond | -42
O=C(CCl)OC(=O)CCCl + O (water) → O=C(CCl)OC(=O)CCO + Cl (hydrogen chloride): exchange of chlorine for hydroxyl | 15
O=C(CCl)OC(=O)Cc1ccc([N+](=O)[O-])cc1 + ClCl (chlorine) → O=C(CCl)OC(=O)C(Cl)c1ccc([N+](=O)[O-])cc1 + Cl (hydrogen chloride): chlorination of a saturated carbon | -96
O=C(CCl)OC(=O)Cc1ccc([N+](=O)[O-])cc1 + O[N+](=O)[O-] (nitric acid) → O=C(CCl)OC(=O)Cc1ccc([N+](=O)[O-])c([N+](=O)[O-])c1 + O (water): nitration of the aromatic ring with nitric acid | -78
O=C(CCl)OC(=O)Cc1ccc([N+](=O)[O-])cc1 + O (water) → O=C(O)CCl + O=C(O)Cc1ccc([N+](=O)[O-])cc1: hydrolysis of the C(=O)-O bond | -38
O=C(CCl)OC(=O)Cc1ccc([N+](=O)[O-])cc1 + ClCl (chlorine) → O=C(Cc1ccc([N+](=O)[O-])cc1)OC(=O)C(Cl)Cl + Cl (hydrogen chloride): chlorination of a saturated carbon | -95
O=C(CCl)OC(=O)Cc1ccc([N+](=O)[O-])cc1 + O (water) → O=C(CO)OC(=O)Cc1ccc([N+](=O)[O-])cc1 + Cl (hydrogen chloride): exchange of chlorine for hydroxyl | 9
O=C(CCl)OC(=O)Cc1ccc([N+](=O)[O-])cc1 + O[N+](=O)[O-] (nitric acid) → O=C(CCl)OC(=O)Cc1ccc([N+](=O)[O-])cc1[N+](=O)[O-] + O (water): nitration of the aromatic ring with nitric acid | -106
O=C(CCl)OC(=O)Cc1ccc([N+](=O)[O-])cc1 + C (methane) → CCCl (chloroethane) + O=COC(=O)Cc1ccc([N+](=O)[O-])cc1: exchange of groups with methane | 13
O=C(CCl)OC(=O)Cc1ccc([N+](=O)[O-])cc1 + ClCl (chlorine) → O=C(CCl)OC(=O)Cc1ccc([N+](=O)[O-])c(Cl)c1 + Cl (hydrogen chloride): chlorination of the aromatic ring | -92
O=C(CO)OC(=O)CCl + C (methane) → CCCl (chloroethane) + O=COC(=O)CO: exchange of groups with methane | 10
O=C(CO)OC(=O)CCl + O (water) → O=C(O)CCl + O=C(O)CO: hydrolysis of the C(=O)-O bond | -44
O=C(CO)OC(=O)CCl + ClCl (chlorine) → O=C(CO)OC(=O)C(Cl)Cl + Cl (hydrogen chloride): chlorination of a saturated carbon | -93
O=C(CO)OC(=O)CCl + ClCl (chlorine) → O=C(CCl)OC(=O)C(O)Cl + Cl (hydrogen chloride): chlorination of a saturated carbon | -120
O=C(CO)OC(=O)CCl + O (water) → O=C(CO)OC(=O)CO + Cl (hydrogen chloride): exchange of chlorine for hydroxyl | 8
O=C(CO)OC(=O)CCl + C (methane) → CC(=O)OC(=O)CO + CCl (chloromethane): exchange of groups with methane | -5
O=C(CO)OC(=O)CCl → O=CC(=O)OC(=O)CCl + [H][H] (hydrogen): loss of hydrogen from the alcohol | 107
O=C(COC(F)(F)F)OC(=O)CC(F)F + O (water) → O=C(O)CC(F)F + O=C(O)COC(F)(F)F: hydrolysis of the C(=O)-O bond | -44
O=C(COC(F)(F)F)OC(=O)CC(F)F + C (methane) → CC(=O)OC(=O)CC(F)F + COC(F)(F)F: exchange of groups with methane | -5
O=C(COC(F)(F)F)OC(=O)CC(F)F + C (methane) → CCOC(F)(F)F + O=COC(=O)CC(F)F: exchange of groups with methane | 5
O=C(COC(F)(F)F)OC(=O)CC(F)F + ClCl (chlorine) → O=C(COC(F)(F)F)OC(=O)C(Cl)C(F)F + Cl (hydrogen chloride): chlorination of a saturated carbon | -90
O=C(COC(F)(F)F)OC(=O)CC(F)F + ClCl (chlorine) → O=C(COC(F)(F)F)OC(=O)CC(F)(F)Cl + Cl (hydrogen chloride): chlorination of a saturated carbon | -116
O=C(COC(F)(F)F)OC(=O)CC1CCC1 + C (methane) → CCC1CCC1 (ethylcyclobutane) + O=COC(=O)COC(F)(F)F: exchange of groups with methane | 42
O=C(COC(F)(F)F)OC(=O)CC1CCC1 + O (water) → O=C(O)CC1CCC1 (carboxymethylcyclobutane) + O=C(O)COC(F)(F)F: hydrolysis of the C(=O)-O bond | -37
O=C(COC(F)(F)F)OC(=O)CC1CCC1 + C (methane) → CCOC(F)(F)F + O=COC(=O)CC1CCC1: exchange of groups with methane | 7
O=C(COC(F)(F)F)OC(=O)CC1CCC1 + [H][H] (hydrogen) → CCCCCC(=O)OC(=O)COC(F)(F)F: opening of the four-membered ring with hydrogen | -138
O=C(COC(F)(F)F)OC(=O)CC1CCC1 + ClCl (chlorine) → O=C(CC1CCC1)OC(=O)C(Cl)OC(F)(F)F + Cl (hydrogen chloride): chlorination of a saturated carbon | -97
O=C(COC(F)(F)F)OC(=O)CC1CCC1 + ClCl (chlorine) → O=C(COC(F)(F)F)OC(=O)CC1CC(Cl)C1 + Cl (hydrogen chloride): chlorination of a saturated carbon | -126
O=C(COC(F)(F)F)OC(=O)CC1CCC1 + [H][H] (hydrogen) → CCC(C)CC(=O)OC(=O)COC(F)(F)F: opening of the four-membered ring with hydrogen | -145